Bond dissociation enthalpy by substituent, computed (gas phase, 298.15 K, ±2 kJ/mol)

substituent: molecule; product; bond dissociation enthalpy (kJ/mol)
ethyl: CCc1ccc(SC)[nH]1; CCc1c[c]c(SC)[nH]1 + [H]; 491.2
dimethylamino: CSc1ccc(N(C)C)[nH]1; CSc1[c]cc(N(C)C)[nH]1 + [H]; 499.0
amino: CSc1ccc(N)[nH]1; CSc1[c]cc(N)[nH]1 + [H]; 499.3
mercapto: CSc1ccc(S)[nH]1; CSc1[c]cc(S)[nH]1 + [H]; 499.6
methylthio: CSc1ccc(SC)[nH]1; CSc1[c]cc(SC)[nH]1 + [H]; 499.8
methyl: CSc1ccc(C)[nH]1; CSc1[c]cc(C)[nH]1 + [H]; 499.9
hydroxy: CSc1ccc(O)[nH]1; CSc1[c]cc(O)[nH]1 + [H]; 500.0
benzyl: CSc1ccc(Cc2ccccc2)[nH]1; CSc1[c]cc(Cc2ccccc2)[nH]1 + [H]; 500.0
methoxy: COc1ccc(SC)[nH]1; COc1c[c]c(SC)[nH]1 + [H]; 500.0
cyclopropyl: CSc1ccc(C2CC2)[nH]1; CSc1[c]cc(C2CC2)[nH]1 + [H]; 500.1
isopropyl: CSc1ccc(C(C)C)[nH]1; CSc1[c]cc(C(C)C)[nH]1 + [H]; 500.2
aminomethyl: CSc1ccc(CN)[nH]1; CSc1[c]cc(CN)[nH]1 + [H]; 500.2
H: CSc1ccc[nH]1; CSc1[c]cc[nH]1 + [H]; 500.2
bromo: CSc1ccc(Br)[nH]1; CSc1[c]cc(Br)[nH]1 + [H]; 500.2
tert-butyl: CSc1ccc(C(C)(C)C)[nH]1; CSc1[c]cc(C(C)(C)C)[nH]1 + [H]; 500.2
formyl: CSc1ccc(C=O)[nH]1; CSc1[c]cc(C=O)[nH]1 + [H]; 500.5
chloro: CSc1ccc(Cl)[nH]1; CSc1[c]cc(Cl)[nH]1 + [H]; 500.7
fluoro: CSc1ccc(F)[nH]1; CSc1[c]cc(F)[nH]1 + [H]; 500.8
ethynyl: C#Cc1ccc(SC)[nH]1; C#Cc1c[c]c(SC)[nH]1 + [H]; 501.0
phenyl: CSc1ccc(-c2ccccc2)[nH]1; CSc1[c]cc(-c2ccccc2)[nH]1 + [H]; 501.0
hydroxymethyl: CSc1ccc(CO)[nH]1; CSc1[c]cc(CO)[nH]1 + [H]; 501.2
acetyl: CSc1ccc(C(C)=O)[nH]1; CSc1[c]cc(C(C)=O)[nH]1 + [H]; 501.5
carbamoyl: CSc1ccc(C(N)=O)[nH]1; CSc1[c]cc(C(N)=O)[nH]1 + [H]; 501.5
acetamido: CSc1ccc(NC(C)=O)[nH]1; CSc1[c]cc(NC(C)=O)[nH]1 + [H]; 501.5
vinyl: C=Cc1ccc(SC)[nH]1; C=Cc1c[c]c(SC)[nH]1 + [H]; 501.6
acetoxy: CSc1ccc(OC(C)=O)[nH]1; CSc1[c]cc(OC(C)=O)[nH]1 + [H]; 501.7
methoxycarbonyl: COC(=O)c1ccc(SC)[nH]1; COC(=O)c1c[c]c(SC)[nH]1 + [H]; 501.8
carboxy: CSc1ccc(C(=O)O)[nH]1; CSc1[c]cc(C(=O)O)[nH]1 + [H]; 502.3
methylsulfonyl: CSc1ccc(S(C)(=O)=O)[nH]1; CSc1[c]cc(S(C)(=O)=O)[nH]1 + [H]; 502.4
trifluoromethyl: CSc1ccc(C(F)(F)F)[nH]1; CSc1[c]cc(C(F)(F)F)[nH]1 + [H]; 502.6
cyano: CSc1ccc(C#N)[nH]1; CSc1[c]cc(C#N)[nH]1 + [H]; 502.9
nitro: CSc1ccc([N+](=O)[O-])[nH]1; CSc1[c]cc([N+](=O)[O-])[nH]1 + [H]; 503.7

tert-butyl: CC(C)(C)c1ccc2nc(S)[nH]c2c1; CC(C)(C)c1[c]c2[nH]c(S)nc2cc1 + [H]; 469.9
dimethylamino: CN(C)c1ccc2nc(S)[nH]c2c1; CN(C)c1[c]c2[nH]c(S)nc2cc1 + [H]; 470.8
carbamoyl: NC(=O)c1ccc2nc(S)[nH]c2c1; NC(=O)c1[c]c2[nH]c(S)nc2cc1 + [H]; 472.2
methylthio: CSc1ccc2nc(S)[nH]c2c1; CSc1[c]c2[nH]c(S)nc2cc1 + [H]; 472.9
isopropyl: CC(C)c1ccc2nc(S)[nH]c2c1; CC(C)c1[c]c2[nH]c(S)nc2cc1 + [H]; 473.4
cyclopropyl: Sc1nc2ccc(C3CC3)cc2[nH]1; Sc1nc2ccc(C3CC3)[c]c2[nH]1 + [H]; 474.1
vinyl: C=Cc1ccc2nc(S)[nH]c2c1; C=Cc1[c]c2[nH]c(S)nc2cc1 + [H]; 474.4
acetyl: CC(=O)c1ccc2nc(S)[nH]c2c1; CC(=O)c1[c]c2[nH]c(S)nc2cc1 + [H]; 474.5
ethyl: CCc1ccc2nc(S)[nH]c2c1; CCc1[c]c2[nH]c(S)nc2cc1 + [H]; 474.9
methyl: Cc1ccc2nc(S)[nH]c2c1; Cc1[c]c2[nH]c(S)nc2cc1 + [H]; 475.0
H: Sc1nc2ccccc2[nH]1; Sc1nc2ccc[c]c2[nH]1 + [H]; 475.2
phenyl: Sc1nc2ccc(-c3ccccc3)cc2[nH]1; Sc1nc2ccc(-c3ccccc3)[c]c2[nH]1 + [H]; 475.4
benzyl: Sc1nc2ccc(Cc3ccccc3)cc2[nH]1; Sc1nc2ccc(Cc3ccccc3)[c]c2[nH]1 + [H]; 475.6
methoxy: COc1ccc2nc(S)[nH]c2c1; COc1[c]c2[nH]c(S)nc2cc1 + [H]; 476.0
aminomethyl: NCc1ccc2nc(S)[nH]c2c1; NCc1[c]c2[nH]c(S)nc2cc1 + [H]; 476.1
acetoxy: CC(=O)Oc1ccc2nc(S)[nH]c2c1; CC(=O)Oc1[c]c2[nH]c(S)nc2cc1 + [H]; 476.4
mercapto: Sc1ccc2nc(S)[nH]c2c1; Sc1[c]c2[nH]c(S)nc2cc1 + [H]; 476.7
acetamido: CC(=O)Nc1ccc2nc(S)[nH]c2c1; CC(=O)Nc1[c]c2[nH]c(S)nc2cc1 + [H]; 477.7
amino: Nc1ccc2nc(S)[nH]c2c1; Nc1[c]c2[nH]c(S)nc2cc1 + [H]; 478.3
hydroxymethyl: OCc1ccc2nc(S)[nH]c2c1; OCc1[c]c2[nH]c(S)nc2cc1 + [H]; 479.1
hydroxy: Oc1ccc2nc(S)[nH]c2c1; Oc1[c]c2[nH]c(S)nc2cc1 + [H]; 480.4
methoxycarbonyl: COC(=O)c1ccc2nc(S)[nH]c2c1; COC(=O)c1[c]c2[nH]c(S)nc2cc1 + [H]; 480.4
bromo: Sc1nc2ccc(Br)cc2[nH]1; Sc1nc2ccc(Br)[c]c2[nH]1 + [H]; 480.6
formyl: O=Cc1ccc2nc(S)[nH]c2c1; O=Cc1[c]c2[nH]c(S)nc2cc1 + [H]; 480.6
ethynyl: C#Cc1ccc2nc(S)[nH]c2c1; C#Cc1[c]c2[nH]c(S)nc2cc1 + [H]; 480.7
carboxy: O=C(O)c1ccc2nc(S)[nH]c2c1; O=C(O)c1[c]c2[nH]c(S)nc2cc1 + [H]; 480.8
trifluoromethyl: FC(F)(F)c1ccc2nc(S)[nH]c2c1; FC(F)(F)c1[c]c2[nH]c(S)nc2cc1 + [H]; 481.4
chloro: Sc1nc2ccc(Cl)cc2[nH]1; Sc1nc2ccc(Cl)[c]c2[nH]1 + [H]; 482.7
cyano: N#Cc1ccc2nc(S)[nH]c2c1; N#Cc1[c]c2[nH]c(S)nc2cc1 + [H]; 482.7
methylsulfonyl: CS(=O)(=O)c1ccc2nc(S)[nH]c2c1; CS(=O)(=O)c1[c]c2[nH]c(S)nc2cc1 + [H]; 483.7
fluoro: Fc1ccc2nc(S)[nH]c2c1; Fc1[c]c2[nH]c(S)nc2cc1 + [H]; 486.2
nitro: O=[N+]([O-])c1ccc2nc(S)[nH]c2c1; O=[N+]([O-])c1[c]c2[nH]c(S)nc2cc1 + [H]; 486.8